## Bonds broken and formed, calculated (gas phase, 298.15 K, bond dissociation enthalpies in kJ/mol, ±1.8 kJ/mol)

CC(S)CCS + Cl -> CC(Cl)CCS + S: ΔH 2 kJ/mol
  broken: C-S in CC(S)CCS 312, Cl-H in Cl 431
  formed: C-Cl in CC(Cl)CCS 361, S-H in S 380